Geometry of O=[N+]([O-])c1ccc([C@H]2N[C@H]2CO)cc1, C9H10N2O3 (computed, isolated molecules, Å, at the energy minimum):

Rotational constants (GHz): 1.699, 0.315, 0.300

24
O=[N+]([O-])c1ccc([C@H]2N[C@H]2CO)cc1
O -3.643 3.177 0.395
N -2.597 3.004 1.004
O -2.303 3.555 2.055
C -1.624 2.066 0.432
C -0.425 1.859 1.093
C 0.491 0.968 0.548
C 0.203 0.297 -0.639
C 1.162 -0.671 -1.237
N 2.370 -0.994 -0.471
C 1.369 -2.046 -0.702
C 0.696 -2.541 0.543
O 1.591 -3.316 1.321
C -1.010 0.537 -1.287
C -1.936 1.422 -0.756
H -0.224 2.389 2.011
H 1.437 0.785 1.035
H 1.271 -0.578 -2.311
H 3.159 -1.105 -1.095
H 1.621 -2.810 -1.426
H 0.307 -1.698 1.117
H -0.136 -3.195 0.289
H 2.336 -2.746 1.531
H -1.234 0.023 -2.213
H -2.880 1.618 -1.239